# Computed conformers (gas phase, atoms numbered as in the SMILES, hydrogens last, ±0.1 kcal/mol)

## CSC/C=N\CNC(C)=O

conformer	shape	relative energy (kcal/mol)
1	C1-S2-C3-C4 67°; S2-C3-C4-N5 -107°; C4-N5-C6-N7 -111°; N5-C6-N7-C8 86°; C6-N7-C8-C9 -172°	0.00
2	C1-S2-C3-C4 -67°; S2-C3-C4-N5 107°; C4-N5-C6-N7 111°; N5-C6-N7-C8 -86°; C6-N7-C8-C9 173°	0.05
3	C1-S2-C3-C4 66°; S2-C3-C4-N5 -114°; C4-N5-C6-N7 173°; N5-C6-N7-C8 -170°; C6-N7-C8-C9 178°	0.66
4	C1-S2-C3-C4 59°; S2-C3-C4-N5 75°; C4-N5-C6-N7 118°; N5-C6-N7-C8 -83°; C6-N7-C8-C9 171°	0.87
5	C1-S2-C3-C4 176°; S2-C3-C4-N5 93°; C4-N5-C6-N7 -177°; N5-C6-N7-C8 -170°; C6-N7-C8-C9 178°	2.52

## CO[C@H]1C[N@]1N(C)C

conformer	shape	relative energy (kcal/mol)
1	C1-O2-C3-C4 -147°; C4-N5-N6-C7 88°	0.00
2	C1-O2-C3-C4 84°; C4-N5-N6-C7 88°	2.18

## CO[C@H]1C[N@@]1N(C)C

conformer	shape	relative energy (kcal/mol)
1	C1-O2-C3-C4 86°; C4-N5-N6-C7 152°	0.00
2	C1-O2-C3-C4 -159°; C4-N5-N6-C7 -73°	0.32
3	C1-O2-C3-C4 -171°; C4-N5-N6-C7 164°	0.35